Bond dissociation enthalpy by substituent (calculated, isolated molecules, 298.15 K, from a machine-learned potential, ±2 kJ/mol):

| substituent | molecule | product | bond dissociation enthalpy (kJ/mol) |
| --- | --- | --- | --- |
| nitro | O=C(O)c1nc([N+](=O)[O-])co1 | O=C(O)c1nc([N+](=O)[O-])[c]o1 + [H] | 520.5 |
| isopropyl | CC(C)c1coc(C(=O)O)n1 | CC(C)c1[c]oc(C(=O)O)n1 + [H] | 510.4 |
| carboxy | O=C(O)c1coc(C(=O)O)n1 | O=C(O)c1[c]oc(C(=O)O)n1 + [H] | 515.6 |
| aminomethyl | NCc1coc(C(=O)O)n1 | NCc1[c]oc(C(=O)O)n1 + [H] | 510.7 |
| cyclopropyl | O=C(O)c1nc(C2CC2)co1 | O=C(O)c1nc(C2CC2)[c]o1 + [H] | 509.2 |
| amino | Nc1coc(C(=O)O)n1 | Nc1[c]oc(C(=O)O)n1 + [H] | 501.6 |
| H | O=C(O)c1ncco1 | O=C(O)c1nc[c]o1 + [H] | 511.0 |
| mercapto | O=C(O)c1nc(S)co1 | O=C(O)c1nc(S)[c]o1 + [H] | 517.1 |
| methoxy | COc1coc(C(=O)O)n1 | COc1[c]oc(C(=O)O)n1 + [H] | 513.5 |
| acetamido | CC(=O)Nc1coc(C(=O)O)n1 | CC(=O)Nc1[c]oc(C(=O)O)n1 + [H] | 518.3 |
| ethynyl | C#Cc1coc(C(=O)O)n1 | C#Cc1[c]oc(C(=O)O)n1 + [H] | 513.9 |
| benzyl | O=C(O)c1nc(Cc2ccccc2)co1 | O=C(O)c1nc(Cc2ccccc2)[c]o1 + [H] | 510.3 |
| cyano | N#Cc1coc(C(=O)O)n1 | N#Cc1[c]oc(C(=O)O)n1 + [H] | 515.8 |
| bromo | O=C(O)c1nc(Br)co1 | O=C(O)c1nc(Br)[c]o1 + [H] | 517.5 |
| chloro | O=C(O)c1nc(Cl)co1 | O=C(O)c1nc(Cl)[c]o1 + [H] | 517.8 |
| hydroxy | O=C(O)c1nc(O)co1 | O=C(O)c1nc(O)[c]o1 + [H] | 517.2 |
| acetyl | CC(=O)c1coc(C(=O)O)n1 | CC(=O)c1[c]oc(C(=O)O)n1 + [H] | 514.2 |
| methylthio | CSc1coc(C(=O)O)n1 | CSc1[c]oc(C(=O)O)n1 + [H] | 512.5 |
| phenyl | O=C(O)c1nc(-c2ccccc2)co1 | O=C(O)c1nc(-c2ccccc2)[c]o1 + [H] | 508.7 |
| trifluoromethyl | O=C(O)c1nc(C(F)(F)F)co1 | O=C(O)c1nc(C(F)(F)F)[c]o1 + [H] | 517.1 |
| methoxycarbonyl | COC(=O)c1coc(C(=O)O)n1 | COC(=O)c1[c]oc(C(=O)O)n1 + [H] | 515.3 |
| ethyl | CCc1coc(C(=O)O)n1 | CCc1[c]oc(C(=O)O)n1 + [H] | 510.3 |
| carbamoyl | NC(=O)c1coc(C(=O)O)n1 | NC(=O)c1[c]oc(C(=O)O)n1 + [H] | 515.7 |
| formyl | O=Cc1coc(C(=O)O)n1 | O=Cc1[c]oc(C(=O)O)n1 + [H] | 514.4 |
| hydroxymethyl | O=C(O)c1nc(CO)co1 | O=C(O)c1nc(CO)[c]o1 + [H] | 512.5 |
| methyl | Cc1coc(C(=O)O)n1 | Cc1[c]oc(C(=O)O)n1 + [H] | 510.4 |
| tert-butyl | CC(C)(C)c1coc(C(=O)O)n1 | CC(C)(C)c1[c]oc(C(=O)O)n1 + [H] | 509.3 |
| dimethylamino | CN(C)c1coc(C(=O)O)n1 | CN(C)c1[c]oc(C(=O)O)n1 + [H] | 484.1 |
| acetoxy | CC(=O)Oc1coc(C(=O)O)n1 | CC(=O)Oc1[c]oc(C(=O)O)n1 + [H] | 515.9 |
| fluoro | O=C(O)c1nc(F)co1 | O=C(O)c1nc(F)[c]o1 + [H] | 519.3 |
| methylsulfonyl | CS(=O)(=O)c1coc(C(=O)O)n1 | CS(=O)(=O)c1[c]oc(C(=O)O)n1 + [H] | 519.0 |
| vinyl | C=Cc1coc(C(=O)O)n1 | C=Cc1[c]oc(C(=O)O)n1 + [H] | 510.5 |